**Calculated enthalpies of homolysis (isolated molecules, 298.15 K, machine-learned potential, ±1.8 kJ/mol)**

**[C-]#[N+]CC(=C)C**

bond	radicals formed	enthalpy of homolysis (kJ/mol)
C-C	[C-]#[N+][CH2] + C=[C]C	390
C-C	[C-]#[N+]C[C]=C + [CH3]	428
C-H	[C-]#[N+][CH]C(=C)C + [H]	343
C-H	[C-]#[N+]CC(=[CH])C + [H]	472
C-H	[C-]#[N+]CC([CH2])=C + [H]	374

**[C-]#[N+]CC(=O)O**

bond	radicals formed	enthalpy of homolysis (kJ/mol)
C-C	[C-]#[N+][CH2] + O=[C]O	344
C-O	[C-]#[N+]C[C]=O + [OH]	458
C-H	[C-]#[N+][CH]C(=O)O + [H]	376
O-H	[C-]#[N+]CC([O])=O + [H]	467

**[C-]#[N+]CC(=O)OC**

bond	radicals formed	enthalpy of homolysis (kJ/mol)
C-C	[C-]#[N+][CH2] + CO[C]=O	350
C-O	[C-]#[N+]C[C]=O + C[O]	422
C-O	[C-]#[N+]CC([O])=O + [CH3]	377
C-H	[C-]#[N+][CH]C(=O)OC + [H]	375
C-H	[C-]#[N+]CC(=O)O[CH2] + [H]	419